Electron affinities of radicals, calculated (gas phase, 298.15 K, machine-learned potential, ±0.5 kcal/mol):

radical: anion, electron affinity (kcal/mol)
[NH]CC1CCNC(=O)C1: [NH-]CC1CCNC(=O)C1, 25.9
NCC1[CH]C(=O)NCC1: NCC1[CH-]C(=O)NCC1, 36.8
NCC1CC[N]C(=O)C1: NCC1CC[N-]C(=O)C1, 59.2